Conformers, computed (isolated molecules, atoms numbered as in the SMILES, hydrogens last, ±0.1 kcal/mol):

**CC(C)[C@@H]1CCCS[C@@H]1Cl**

conformer	shape	energy above the lowest (kcal/mol)
1	C1-C2-C4-C5 -66°; C2 on C4 equatorial; Cl10 on C9 axial	0.00
2	C1-C2-C4-C5 37°; C2 on C4 equatorial; Cl10 on C9 axial	2.11
3	C1-C2-C4-C5 49°; C2 on C4 equatorial; Cl10 on C9 axial	2.14
4	C1-C2-C4-C5 180°	3.96
5	C1-C2-C4-C5 67°	6.38

**CC(C)[C@@H]1CCCc2c(ccnc2CCO)C1**

conformer	shape	energy above the lowest (kcal/mol)
1	C1-C2-C4-C5 69°; N12-C13-C14-C15 11°; C13-C14-C15-O16 -66°; C14-C15-O16-H38 63°; hydrogen bond O16-H···N12 2.05 Å	0.00
2	C1-C2-C4-C5 -68°; N12-C13-C14-C15 12°; C13-C14-C15-O16 -66°; C14-C15-O16-H38 63°; hydrogen bond O16-H···N12 2.05 Å	0.03
3	C1-C2-C4-C5 -165°; N12-C13-C14-C15 -5°; C13-C14-C15-O16 64°; C14-C15-O16-H38 -65°; hydrogen bond O16-H···N12 2.07 Å	0.15
4	C1-C2-C4-C5 -69°; N12-C13-C14-C15 13°; C13-C14-C15-O16 -66°; C14-C15-O16-H38 63°; hydrogen bond O16-H···N12 2.04 Å	1.91